## Bond strengths, computed (gas phase, 298.15 K, ±2 kJ/mol)

### CSc1c(C#N)ccc2c1CN2

bond: radicals formed | bond dissociation enthalpy (kJ/mol)
C-S: methyl radical ([CH3]) + N#Cc1ccc2c(c1[S])CN2 | 289
C-S: C[S] + N#Cc1[c]c2c(cc1)NC2 | 368
N-H: CSc1c(C#N)ccc2c1C[N]2 + hydrogen atom ([H]) | 375
C-H: CSc1c(C#N)ccc2c1[CH]N2 + hydrogen atom ([H]) | 388
C-H: [CH2]Sc1c(C#N)ccc2c1CN2 + hydrogen atom ([H]) | 399
C-H: CSc1c(C#N)[c]cc2c1CN2 + hydrogen atom ([H]) | 475
C-H: CSc1c(C#N)c[c]c2c1CN2 + hydrogen atom ([H]) | 480
C-C: CSc1[c]ccc2c1CN2 + [C]#N | 559

### CCc1ccc(-c2ccccc2)s1

C-C: methyl radical ([CH3]) + [CH2]c1ccc(-c2ccccc2)s1 | 306
C-H: C[CH]c1ccc(-c2ccccc2)s1 + hydrogen atom ([H]) | 345
C-H: [CH2]Cc1ccc(-c2ccccc2)s1 + hydrogen atom ([H]) | 425
C-C: ethyl radical ([CH2]C) + [c]1ccc(-c2ccccc2)s1 | 449
C-H: CCc1ccc(-c2[c]cccc2)s1 + hydrogen atom ([H]) | 471
C-H: CCc1ccc(-c2c[c]ccc2)s1 + hydrogen atom ([H]) | 471
C-H: CCc1ccc(-c2cc[c]cc2)s1 + hydrogen atom ([H]) | 473
C-H: CCc1c[c]c(-c2ccccc2)s1 + hydrogen atom ([H]) | 480
C-H: CCc1[c]cc(-c2ccccc2)s1 + hydrogen atom ([H]) | 482
C-C: CCc1cc[c]s1 + phenyl radical ([c]1ccccc1) | 516

### NCC(=O)c1cccc(CO)c1

C-H: N[CH]C(=O)c1cccc(CO)c1 + hydrogen atom ([H]) | 316
C-C: [CH2]N + O=[C]c1cccc(CO)c1 | 324
C-N: amino radical ([NH2]) + [CH2]C(=O)c1cccc(CO)c1 | 338
C-O: [CH2]c1cccc(C(=O)CN)c1 + hydroxyl radical ([OH]) | 341
C-H: NCC(=O)c1cccc([CH]O)c1 + hydrogen atom ([H]) | 347
C-C: NC[C]=O + OCc1c[c]ccc1 | 408
C-C: NCC(=O)c1c[c]ccc1 + [CH2]O | 415
N-H: [NH]CC(=O)c1cccc(CO)c1 + hydrogen atom ([H]) | 419
O-H: NCC(=O)c1cccc(C[O])c1 + hydrogen atom ([H]) | 440
C-H: NCC(=O)c1[c]ccc(CO)c1 + hydrogen atom ([H]) | 468
C-H: NCC(=O)c1[c]c(CO)ccc1 + hydrogen atom ([H]) | 470
C-H: NCC(=O)c1c[c]cc(CO)c1 + hydrogen atom ([H]) | 472
C-H: NCC(=O)c1cc[c]c(CO)c1 + hydrogen atom ([H]) | 472

### CS(=O)(=O)C1CCCC(NS(=O)(=O)C2CCCN2)CS1

C-S: C[S](=O)=O + O=S(=O)(NC1CCC[CH]SC1)C1CCCN1 | 271
C-S: CS(=O)(=O)C1CCCC(N[S](=O)=O)CS1 + [CH]1CCCN1 | 289
N-S: CS(=O)(=O)C1CCCC([NH])CS1 + O=[S](=O)C1CCCN1 | 294
C-S: methyl radical ([CH3]) + O=[S](=O)C1CCCC(NS(=O)(=O)C2CCCN2)CS1 | 301
C-N: CS(=O)(=O)C1CCC[CH]CS1 + [NH]S(=O)(=O)C1CCCN1 | 368
C-H: CS(=O)(=O)C1CCCC(NS(=O)(=O)[C]2CCCN2)CS1 + hydrogen atom ([H]) | 374
C-H: CS(=O)(=O)[C]1CCCC(NS(=O)(=O)C2CCCN2)CS1 + hydrogen atom ([H]) | 381
C-H: CS(=O)(=O)C1CCCC(NS(=O)(=O)C2CC[CH]N2)CS1 + hydrogen atom ([H]) | 388
N-H: CS(=O)(=O)C1CCCC(NS(=O)(=O)C2CCC[N]2)CS1 + hydrogen atom ([H]) | 393
C-H: CS(=O)(=O)C1CCC[C](NS(=O)(=O)C2CCCN2)CS1 + hydrogen atom ([H]) | 396
C-H: CS(=O)(=O)C1[CH]CCC(NS(=O)(=O)C2CCCN2)CS1 + hydrogen atom ([H]) | 404
C-H: CS(=O)(=O)C1C[CH]CC(NS(=O)(=O)C2CCCN2)CS1 + hydrogen atom ([H]) | 406
C-H: CS(=O)(=O)C1CCCC(NS(=O)(=O)C2C[CH]CN2)CS1 + hydrogen atom ([H]) | 411
C-H: CS(=O)(=O)C1CCCC(NS(=O)(=O)C2[CH]CCN2)CS1 + hydrogen atom ([H]) | 412
C-H: CS(=O)(=O)C1CCCC(NS(=O)(=O)C2CCCN2)[CH]S1 + hydrogen atom ([H]) | 415
C-H: CS(=O)(=O)C1CC[CH]C(NS(=O)(=O)C2CCCN2)CS1 + hydrogen atom ([H]) | 420
N-H: CS(=O)(=O)C1CCCC([N]S(=O)(=O)C2CCCN2)CS1 + hydrogen atom ([H]) | 431
C-H: [CH2]S(=O)(=O)C1CCCC(NS(=O)(=O)C2CCCN2)CS1 + hydrogen atom ([H]) | 437